**Acidities of NCC1CCCCC1Cc1ccccc1, computed (gas phase, 298.15 K, ±0.6 kcal/mol)**

ion formed: atom | deprotonation enthalpy (kcal/mol)
[NH-]CC1CCCCC1Cc1ccccc1: N | 388.3